Conformers of COC(=O)C(C)(C)CN(C)C (calculated, isolated molecules, atoms numbered as in the SMILES, hydrogens last, ±0.004 eV)

conformer	shape	energy above the lowest (eV)
1	C1-O2-C3-O4 -1°; O2-C3-C5-C6 69°; C3-C5-C8-N9 -76°; C5-C8-N9-C10 70°	0.000
2	C1-O2-C3-O4 -2°; O2-C3-C5-C6 107°; C3-C5-C8-N9 60°; C5-C8-N9-C10 109°	0.008
3	C1-O2-C3-O4 0°; O2-C3-C5-C6 107°; C3-C5-C8-N9 81°; C5-C8-N9-C10 -67°	0.008
4	C1-O2-C3-O4 0°; O2-C3-C5-C6 98°; C3-C5-C8-N9 62°; C5-C8-N9-C10 -127°	0.008
5	C1-O2-C3-O4 1°; O2-C3-C5-C6 168°; C3-C5-C8-N9 55°; C5-C8-N9-C10 -131°	0.014